# Calculated enthalpies of isomers (isolated molecules, 298.15 K)

## C7H17NOSi (±0.2 kcal/mol)

isomer,ΔH relative to the lowest isomer listed (kcal/mol)
CO/C(CC(C)C)=N/C[SiH3],0.0
CO/C(CC(C)C)=N\C[SiH3],4.1

## C8H7FN2 (±0.5 kcal/mol)

isomer,ΔH relative to the lowest isomer listed (kcal/mol)
Cc1nc2ccc(F)cc2[nH]1,0.0
Nc1cccc2cc(F)[nH]c12,10.7
Nc1ccc2c(F)c[nH]c2c1,13.6
N#Cc1cccc(NCF)c1,16.7
CNc1c(F)cccc1C#N,22.5
N#CCc1ncccc1CF,22.7
N#CCNc1cccc(F)c1,24.6
N#C[C@H](F)Cc1ccncc1,26.9
N=C=NCc1ccc(F)cc1,30.2
CC(=[N+]=[N-])c1ccc(F)cc1,47.0
CC#Cc1nccc(CF)n1,54.1
CC#Cc1ccnc(CF)n1,55.1